## Geometry and vibrations, calculated (isolated molecules, Å, at the energy minimum)

### C=CCO[C@@H](N)C=C, C6H11NO

Vibrational wavenumbers, cm⁻¹: 31, 108, 128, 156, 208, 275, 310, 342, 386, 478, 554, 572, 634, 714, 853, 880, 944, 948, 961, 982, 1014, 1024, 1042, 1053, 1130, 1158, 1167, 1244, 1273, 1311, 1320, 1377, 1419, 1432, 1452, 1454, 1513, 1666, 1693, 1699, 2975, 2995, 3010, 3150, 3156, 3168, 3177, 3246, 3257, 3509, 3599
Zero-point energy: 431.5 kJ/mol
Entropy at 298.15 K (vibrations below 60 cm^-1 counted as 60): 390.0 J/(mol K)
Rotational constants (GHz): 3.299, 1.270, 1.091

19
C=CCO[C@@H](N)C=C C6H11NO
C 2.39 1.33 -0.77
C 2.34 0.42 0.19
C 1.08 -0.10 0.79
O -0.04 0.56 0.24
C -1.28 -0.01 0.65
N -2.34 0.95 0.51
C -1.63 -1.23 -0.15
C -0.99 -1.61 -1.25
H 3.34 1.67 -1.17
H 1.49 1.76 -1.18
H 3.25 -0.00 0.59
H 1.01 -1.18 0.62
H 1.09 0.04 1.88
H -1.20 -0.27 1.71
H -2.46 1.19 -0.46
H -2.11 1.80 1.01
H -2.50 -1.78 0.20
H -0.13 -1.06 -1.61
H -1.30 -2.48 -1.81

### C=CCO[C@@H](O)C=C, C6H10O2

Vibrational wavenumbers, cm⁻¹: 38, 82, 112, 161, 194, 275, 300, 372, 408, 534, 542, 569, 639, 726, 921, 944, 959, 971, 997, 1014, 1021, 1023, 1047, 1107, 1158, 1174, 1270, 1298, 1313, 1321, 1359, 1426, 1440, 1453, 1463, 1514, 1698, 1701, 2985, 3018, 3044, 3156, 3156, 3168, 3186, 3250, 3257, 3802
Zero-point energy: 398.1 kJ/mol
Entropy at 298.15 K (vibrations below 60 cm^-1 counted as 60): 391.7 J/(mol K)
Rotational constants (GHz): 4.794, 1.029, 0.908

18
C=CCO[C@@H](O)C=C C6H10O2
C 2.65 -1.23 -0.78
C 2.43 0.06 -1.04
C 1.20 0.81 -0.65
O 0.31 -0.03 0.04
C -0.88 0.61 0.40
O -1.66 0.96 -0.71
C -1.58 -0.31 1.36
C -2.90 -0.53 1.34
H 1.91 -1.82 -0.27
H 3.56 -1.71 -1.09
H 3.18 0.65 -1.56
H 0.72 1.22 -1.55
H 1.47 1.66 -0.01
H -0.65 1.57 0.88
H -1.94 0.14 -1.13
H -0.94 -0.79 2.08
H -3.35 -1.21 2.05
H -3.54 -0.04 0.63